Conformers, computed (isolated molecules, atoms numbered as in the SMILES, hydrogens last, ±0.1 kcal/mol)

C=C(C)C/C=N\O:

conformer	shape	energy above the lowest (kcal/mol)
1	C1-C2-C4-C5 111°; C2-C4-C5-N6 102°; C5-N6-O7-H16 178°	0.00
2	C1-C2-C4-C5 -10°; C2-C4-C5-N6 102°; C5-N6-O7-H16 179°	0.62
3	C1-C2-C4-C5 117°; C2-C4-C5-N6 -98°; C5-N6-O7-H16 -179°	1.23

C=C/C(C)=N/O:

conformer	shape	energy above the lowest (kcal/mol)
1	C1-C2-C3-C4 2°; C3-N5-O6-H13 179°	0.00
2	C1-C2-C3-C4 157°; C3-N5-O6-H13 179°	2.85

C=C/C(CCC(=O)O)=N/O:

conformer	shape	energy above the lowest (kcal/mol)
1	C1-C2-C3-C4 -1°; C2-C3-C4-C5 95°; C3-C4-C5-C6 -176°; C4-C5-C6-O7 7°; C5-C6-O8-H18 -179°	0.00
2	C1-C2-C3-C4 -5°; C2-C3-C4-C5 107°; C3-C4-C5-C6 -80°; C4-C5-C6-O7 -28°; C5-C6-O8-H18 177°	0.30
3	C1-C2-C3-C4 2°; C2-C3-C4-C5 -94°; C3-C4-C5-C6 176°; C4-C5-C6-O7 -121°; C5-C6-O8-H18 -180°	1.16
4	C1-C2-C3-C4 1°; C2-C3-C4-C5 102°; C3-C4-C5-C6 -65°; C4-C5-C6-O7 116°; C5-C6-O8-H18 179°	1.20

C=C/C(CCC(=O)O)=N\O:

conformer	shape	energy above the lowest (kcal/mol)
1	C1-C2-C3-C4 0°; C2-C3-C4-C5 179°; C3-C4-C5-C6 -180°; C4-C5-C6-O7 1°; C5-C6-O8-H18 -180°	0.00
2	C1-C2-C3-C4 7°; C2-C3-C4-C5 75°; C3-C4-C5-C6 -174°; C4-C5-C6-O7 13°; C5-C6-O8-H18 -179°	0.59
3	C1-C2-C3-C4 1°; C2-C3-C4-C5 -180°; C3-C4-C5-C6 64°; C4-C5-C6-O7 -150°; C5-C6-O8-H18 178°	0.81
4	C1-C2-C3-C4 -1°; C2-C3-C4-C5 180°; C3-C4-C5-C6 -178°; C4-C5-C6-O7 74°; C5-C6-O8-H18 178°	1.39
5	C1-C2-C3-C4 -6°; C2-C3-C4-C5 105°; C3-C4-C5-C6 -79°; C4-C5-C6-O7 -30°; C5-C6-O8-H18 177°	1.75

C=C/C(CCCl)=N/O:

conformer	shape	energy above the lowest (kcal/mol)
1	C1-C2-C3-C4 -1°; C2-C3-C4-C5 94°; C3-C4-C5-Cl6 -177°; C3-N7-O8-H16 -178°	0.00
2	C1-C2-C3-C4 6°; C2-C3-C4-C5 72°; C3-C4-C5-Cl6 63°; C3-N7-O8-H16 179°	1.72
3	C1-C2-C3-C4 -152°; C2-C3-C4-C5 -105°; C3-C4-C5-Cl6 65°; C3-N7-O8-H16 -180°	2.95
4	C1-C2-C3-C4 151°; C2-C3-C4-C5 -97°; C3-C4-C5-Cl6 178°; C3-N7-O8-H16 175°	3.04
5	C1-C2-C3-C4 161°; C2-C3-C4-C5 99°; C3-C4-C5-Cl6 -178°; C3-N7-O8-H16 180°	3.25

C=C/C(CCCl)=N\O:

conformer	shape	energy above the lowest (kcal/mol)
1	C1-C2-C3-C4 0°; C2-C3-C4-C5 180°; C3-C4-C5-Cl6 -180°; C3-N7-O8-H16 180°	0.00
2	C1-C2-C3-C4 5°; C2-C3-C4-C5 77°; C3-C4-C5-Cl6 -176°; C3-N7-O8-H16 180°	0.32
3	C1-C2-C3-C4 13°; C2-C3-C4-C5 66°; C3-C4-C5-Cl6 63°; C3-N7-O8-H16 -178°	1.18